Geometry and vibrations, computed (isolated molecules, Å, at the energy minimum):

N#CN1CCC[C@@]2(F)CS[C@@H](OC(=O)c3nnns3)C[C@@H]12, C11H12FN5O2S2

33
N#CN1CCC[C@@]2(F)CS[C@@H](OC(=O)c3nnns3)C[C@@H]12
C 2.1864 1.2871 1.6812
H 0.0594 1.9726 0.0079
C -1.0732 -0.8217 1.4704
N 0.0418 -2.5405 -1.3377
C 2.7163 1.0106 0.2798
H 3.7965 1.1511 0.2582
S -1.9212 1.8076 1.3386
C 0.7018 0.9832 1.8037
S -2.7420 -2.0434 -3.8166
H 2.3614 2.3220 1.9757
H -1.3260 -0.8271 2.5299
N -1.9408 -1.2940 -5.0707
H 0.9562 -1.1096 2.0498
C -0.1472 2.0106 1.0762
H 2.7041 0.6497 2.4021
H 2.2830 1.7015 -0.4435
C -2.5114 -0.8660 -1.3049
C 0.4040 -0.4554 1.3619
C -2.0530 0.1166 0.7817
H 2.9301 -1.1238 0.5061
H -1.2288 -1.8334 1.0916
N -1.4380 0.0384 -3.3534
O -3.2774 -1.6581 -0.8209
C -2.1859 -0.8532 -2.7545
H -3.0708 -0.2036 0.9957
C 2.3897 -0.4113 -0.1286
H 2.6595 -0.6003 -1.1648
F 0.3896 1.0365 3.1610
H 0.0983 3.0049 1.4471
N 0.9406 -0.6306 -0.0002
O -1.8539 0.0896 -0.6513
N -1.3209 -0.2420 -4.6713
C 0.4718 -1.6679 -0.7002

Frequencies (harmonic, cm-1): 26, 36, 44, 76, 92, 111, 120, 155, 162, 187, 200, 215, 246, 279, 287, 309, 348, 376, 381, 393, 417, 440, 470, 506, 512, 529, 539, 565, 611, 643, 660, 666, 741, 758, 767, 770, 802, 814, 851, 865, 882, 898, 931, 935, 956, 992, 1020, 1045, 1050, 1058, 1091, 1108, 1142, 1152, 1164, 1182, 1198, 1231, 1241, 1253, 1264, 1276, 1312, 1320, 1341, 1353, 1360, 1368, 1385, 1391, 1399, 1412, 1421, 1457, 1476, 1478, 1495, 1498, 1510, 1782, 2271, 2984, 2996, 3041, 3060, 3060, 3070, 3097, 3107, 3111, 3117, 3122, 3130
Zero-point energy: 633.8 kJ/mol
Entropy at 298.15 K (vibrations below 60 cm^-1 counted as 60): 574.7 J/(mol K)
Rotational constants (GHz): 0.517, 0.188, 0.166

N#CN1CCC[C@@]2(F)CS[C@@H](OC(=O)c3nnns3)C[C@H]12, C11H12FN5O2S2

33
N#CN1CCC[C@@]2(F)CS[C@@H](OC(=O)c3nnns3)C[C@H]12
N 5.9293 0.8853 -1.1636
H 0.3311 1.3815 1.6872
H -0.8835 -2.4350 2.0427
N 4.7609 0.7054 -0.5105
C -0.9346 -2.5618 -1.1471
H -0.7577 -0.2524 2.8914
C -0.6318 0.3263 -1.4627
C -0.7519 -0.4308 -0.1426
C -1.4154 0.3925 0.9517
H -2.4703 -2.3214 2.7835
O 1.5331 1.5423 -1.6912
C 3.7554 1.1533 -1.2193
H -3.4125 -1.6100 0.5591
H -2.6320 -3.1913 0.4538
O 2.0305 0.6809 0.3451
C -0.6283 1.6542 1.2586
H -1.6467 0.5242 -1.8071
C -1.8355 -1.9032 2.0037
N -1.5591 -1.6391 -0.4120
H 0.2335 -0.7128 0.2331
C -1.6190 -0.4056 2.2415
H -1.1940 2.2405 1.9836
H -0.1963 2.1986 -2.3601
H -2.4822 0.0388 2.7371
S 4.2589 1.7989 -2.7004
F -2.6800 0.7685 0.4790
H -0.1559 -0.3205 -2.2022
C 0.0937 1.6620 -1.4608
N -0.3889 -3.3365 -1.8224
N 5.8430 1.4434 -2.3174
C -2.4614 -2.1345 0.6423
C 2.3452 1.0866 -0.7377
S -0.3775 2.7717 -0.1362

Frequencies (harmonic, cm-1): 22, 29, 33, 64, 80, 92, 106, 115, 136, 172, 196, 206, 236, 275, 299, 319, 329, 344, 368, 389, 422, 427, 455, 491, 529, 532, 569, 600, 620, 635, 659, 663, 697, 741, 758, 770, 776, 826, 845, 854, 861, 869, 919, 929, 975, 982, 1018, 1047, 1052, 1053, 1109, 1137, 1138, 1149, 1161, 1177, 1201, 1233, 1245, 1255, 1272, 1285, 1298, 1313, 1327, 1350, 1357, 1380, 1387, 1404, 1409, 1414, 1428, 1456, 1471, 1474, 1480, 1502, 1514, 1808, 2268, 3050, 3054, 3059, 3067, 3070, 3072, 3099, 3110, 3114, 3117, 3133, 3152
Zero-point energy: 633.3 kJ/mol
Entropy at 298.15 K (vibrations below 60 cm^-1 counted as 60): 587.8 J/(mol K)
Rotational constants (GHz): 0.498, 0.157, 0.140

N#CN1CCC[C@@]2(F)CS[C@H](OC(=O)c3nnns3)C[C@@H]12, C11H12FN5O2S2

33
N#CN1CCC[C@@]2(F)CS[C@H](OC(=O)c3nnns3)C[C@@H]12
C -0.3050 0.8522 -2.7214
O 1.6009 -0.0028 1.5658
H -0.2853 -1.1305 0.0800
C -2.7697 -0.7103 0.2724
N 2.6873 -3.2123 3.8353
H -3.6123 0.4046 -1.8237
C 1.3737 0.0285 2.8765
N -2.0011 -0.3393 -0.7575
F 0.0345 -1.4394 -2.3505
C 1.8342 -1.2158 3.5464
C -2.5694 0.6672 -1.6638
O 0.8610 0.9319 3.4858
N -3.4267 -1.0598 1.1661
C 1.7130 -0.1003 -1.4820
H 2.2483 -0.0829 -2.4303
S 1.6800 -1.4551 5.2141
C -1.7967 0.6567 -2.9696
H 1.2826 2.0433 1.4660
C -0.3066 0.9903 0.4619
H -0.8919 0.8702 1.3765
S 2.2155 1.3827 -0.5865
H -2.5416 1.6631 -1.2078
H -1.9617 -0.2947 -3.4735
C 1.1528 1.1670 0.8344
H -0.1075 1.8459 -2.3158
N 2.3871 -2.2386 2.9455
H -2.1761 1.4494 -3.6135
H 0.2572 0.7637 -3.6515
H 2.0279 -0.9817 -0.9244
H -0.6354 1.9116 -0.0186
N 2.3836 -2.9588 5.0572
C -0.5713 -0.2170 -0.4435
C 0.2185 -0.1890 -1.7499

Frequencies (harmonic, cm-1): 22, 26, 35, 55, 69, 99, 120, 147, 150, 170, 211, 233, 246, 267, 273, 315, 348, 359, 385, 395, 412, 461, 471, 482, 519, 525, 551, 581, 599, 639, 659, 669, 710, 750, 758, 774, 800, 822, 837, 866, 882, 903, 928, 933, 970, 1007, 1024, 1031, 1046, 1062, 1109, 1119, 1133, 1143, 1159, 1172, 1205, 1226, 1236, 1240, 1272, 1285, 1303, 1320, 1328, 1335, 1356, 1364, 1380, 1392, 1399, 1413, 1433, 1474, 1478, 1480, 1492, 1498, 1516, 1778, 2271, 3003, 3048, 3053, 3065, 3066, 3075, 3099, 3106, 3112, 3116, 3122, 3127
Zero-point energy: 633.4 kJ/mol
Entropy at 298.15 K (vibrations below 60 cm^-1 counted as 60): 583.2 J/(mol K)
Rotational constants (GHz): 0.468, 0.158, 0.142

N#CN1CCC[C@@]2(F)CS[C@H](OC(=O)c3nnns3)C[C@H]12, C11H12FN5O2S2

33
N#CN1CCC[C@@]2(F)CS[C@H](OC(=O)c3nnns3)C[C@H]12
H -2.2654 -0.7198 -3.7763
C -2.4291 1.6686 -1.2838
N 5.5162 -1.9933 3.1772
C 3.3738 -1.5645 3.3291
N 4.4096 -1.5617 2.5300
C 0.5549 -0.5923 -0.2302
C -1.0880 1.3123 -0.6565
F -0.1032 1.9857 -1.3717
N 0.9951 -0.4703 -3.7200
H -1.5869 -0.7046 -0.2131
H 1.3516 -0.0692 -0.7580
N 5.3487 -2.3114 4.4101
H 0.6893 -1.6651 -0.3793
H -1.2024 2.8425 0.8379
H -3.0140 -0.8754 -2.1855
H -3.2229 1.2255 -0.6762
C -0.8043 -0.1895 -0.7818
C 0.6455 -0.2880 1.2475
C 0.0966 -0.5197 -2.9846
S 3.7649 -2.1001 4.8869
C -1.0308 1.7676 0.7931
S 0.5651 1.4921 1.5882
H -1.8228 1.2745 1.3597
N -0.9566 -0.6538 -2.1631
O 1.9286 -0.7383 1.6934
H -3.5199 1.3709 -3.1231
H -0.1279 -0.8004 1.8207
H -1.7995 1.6761 -3.3447
O 1.0786 -1.2222 3.7359
C -2.5295 1.1620 -2.7185
H -2.5487 2.7514 -1.2414
C 1.9933 -1.1565 2.9584
C -2.2599 -0.3330 -2.7603

Frequencies (harmonic, cm-1): 20, 30, 32, 56, 69, 87, 108, 141, 150, 186, 194, 205, 223, 270, 290, 312, 317, 343, 359, 395, 424, 454, 475, 502, 519, 532, 541, 591, 625, 641, 660, 662, 713, 757, 765, 775, 776, 818, 842, 854, 873, 911, 928, 942, 975, 1013, 1035, 1040, 1048, 1090, 1108, 1124, 1138, 1151, 1158, 1167, 1188, 1228, 1240, 1242, 1249, 1290, 1304, 1319, 1334, 1344, 1357, 1378, 1384, 1392, 1402, 1404, 1422, 1456, 1477, 1481, 1491, 1493, 1500, 1786, 2274, 3015, 3035, 3042, 3048, 3056, 3057, 3072, 3094, 3108, 3114, 3122, 3128
Zero-point energy: 632.5 kJ/mol
Entropy at 298.15 K (vibrations below 60 cm^-1 counted as 60): 588.2 J/(mol K)
Rotational constants (GHz): 0.669, 0.120, 0.110

N#CN1CCCNCC1, C6H11N3

20
N#CN1CCCNCC1
C -0.1338 -1.6975 -0.0857
H 2.3654 0.1618 1.0097
C 0.6997 1.2471 0.5796
C -0.5737 0.3508 -1.4465
N -1.0969 -0.7089 -0.5773
C -2.0940 -0.3754 0.2447
H 1.5711 -1.9299 1.1647
H 0.4200 -2.0437 -0.9572
C 0.8313 -1.1563 0.9549
N -2.9800 -0.0909 0.9437
H 1.3450 2.0867 0.8360
N 1.5194 0.0373 0.4750
H 0.2796 -0.9592 1.8847
H -0.8690 2.2529 -0.4696
H -1.3594 0.6393 -2.1439
H -0.6940 -2.5374 0.3236
H 0.6143 2.1126 -1.4013
H -0.0274 1.1446 1.3944
C -0.0445 1.5805 -0.7128
H 0.2268 -0.1143 -2.0168

Frequencies (harmonic, cm-1): 80, 114, 153, 217, 305, 351, 361, 433, 506, 534, 596, 649, 722, 771, 785, 840, 888, 946, 1001, 1014, 1074, 1088, 1126, 1172, 1195, 1208, 1249, 1285, 1320, 1333, 1366, 1382, 1395, 1404, 1413, 1436, 1482, 1483, 1489, 1500, 1504, 1513, 2266, 2968, 2988, 3043, 3062, 3069, 3082, 3083, 3093, 3121, 3130, 3567
Zero-point energy: 461.5 kJ/mol
Entropy at 298.15 K (vibrations below 60 cm^-1 counted as 60): 373.7 J/(mol K)
Rotational constants (GHz): 2.255, 1.573, 1.297

N#CN1CCCOC1, C5H8N2O

16
N#CN1CCCOC1
C -0.2276 1.1610 1.8320
C -1.0432 -0.6609 -0.5287
C 1.4338 0.3461 0.3580
H -1.6970 1.3963 -0.2043
O 1.1881 -1.0334 0.3451
H 1.8514 0.6643 -0.6024
H 0.1700 -2.4578 -0.6563
H 0.7359 -1.1143 -1.6655
H -1.7026 -0.8936 -1.3657
C -0.7971 0.8393 -0.4507
H -1.5232 -1.0012 0.3898
N -0.6261 1.2392 2.9201
C 0.2864 -1.3786 -0.6996
H 2.1344 0.5441 1.1623
H -0.4111 1.2142 -1.4002
N 0.2278 1.1353 0.5659

Frequencies (harmonic, cm-1): 87, 156, 276, 287, 422, 434, 464, 534, 617, 675, 772, 868, 903, 924, 982, 1032, 1074, 1090, 1123, 1198, 1237, 1245, 1270, 1339, 1367, 1389, 1400, 1409, 1428, 1481, 1496, 1502, 1515, 2278, 2987, 3021, 3052, 3055, 3106, 3128, 3133, 3157
Zero-point energy: 352.4 kJ/mol
Entropy at 298.15 K (vibrations below 60 cm^-1 counted as 60): 345.0 J/(mol K)
Rotational constants (GHz): 3.598, 1.811, 1.546